Computed vibrations (gas phase, harmonic):

**C[C@@H]1C[C@@H](C=O)C(=O)O1, C6H8O3**

Vibrational wavenumbers, cm⁻¹: 65, 101, 123, 224, 239, 267, 316, 453, 497, 568, 645, 682, 744, 804, 873, 891, 949, 984, 1013, 1077, 1096, 1139, 1161, 1211, 1230, 1260, 1321, 1337, 1381, 1403, 1410, 1431, 1487, 1494, 1508, 1776, 1839, 2974, 3048, 3059, 3073, 3094, 3128, 3139, 3142
Zero-point energy: 85.3 kcal/mol
Entropy at 298.15 K (vibrations below 60 cm^-1 counted as 60): 380.9 J/(mol K)
Rotational constants (GHz): 2.235, 1.556, 1.058

**C[C@@H]1C[C@H](C=O)C(=O)O1, C6H8O3**

Vibrational wavenumbers, cm⁻¹: 65, 101, 123, 198, 242, 292, 313, 454, 483, 559, 629, 662, 699, 803, 887, 917, 953, 988, 998, 1080, 1115, 1156, 1170, 1207, 1226, 1251, 1298, 1359, 1379, 1403, 1410, 1430, 1494, 1504, 1508, 1779, 1838, 2988, 3039, 3044, 3048, 3074, 3129, 3138, 3142
Zero-point energy: 85.2 kcal/mol
Entropy at 298.15 K (vibrations below 60 cm^-1 counted as 60): 382.2 J/(mol K)
Rotational constants (GHz): 2.456, 1.385, 0.974

**CS(=O)(=O)/C(O)=C/C(=O)CC(F)F, C6H8F2O4S**

Vibrational wavenumbers, cm⁻¹: 16, 32, 67, 86, 110, 134, 170, 196, 221, 259, 280, 325, 331, 385, 420, 485, 487, 536, 560, 584, 655, 688, 782, 824, 858, 888, 907, 957, 979, 982, 1062, 1099, 1127, 1152, 1178, 1197, 1242, 1333, 1352, 1393, 1397, 1407, 1434, 1452, 1457, 1463, 1466, 1632, 1697, 3062, 3064, 3120, 3141, 3170, 3184, 3233, 3239
Zero-point energy: 92.9 kcal/mol
Entropy at 298.15 K (vibrations below 60 cm^-1 counted as 60): 488.8 J/(mol K)
Rotational constants (GHz): 1.877, 0.268, 0.259

**CS(=O)(=O)/C(O)=C\C(=O)CC(F)F, C6H8F2O4S**

Vibrational wavenumbers, cm⁻¹: 21, 27, 77, 83, 111, 151, 176, 198, 206, 248, 265, 329, 366, 371, 414, 474, 487, 546, 553, 580, 588, 636, 668, 753, 796, 844, 908, 960, 988, 989, 1031, 1089, 1136, 1151, 1162, 1242, 1257, 1292, 1345, 1351, 1372, 1403, 1439, 1446, 1453, 1464, 1474, 1674, 1748, 3059, 3062, 3113, 3142, 3163, 3182, 3203, 3573
Zero-point energy: 92.7 kcal/mol
Entropy at 298.15 K (vibrations below 60 cm^-1 counted as 60): 488.5 J/(mol K)
Rotational constants (GHz): 1.651, 0.316, 0.297

**CC(=O)C[C@@H]1NC(=O)[C@@H]1[C@@H]1CO1, C8H11NO3**

Vibrational wavenumbers, cm⁻¹: 34, 69, 84, 98, 106, 108, 165, 188, 293, 317, 387, 444, 449, 484, 529, 567, 601, 729, 762, 782, 844, 856, 870, 912, 943, 962, 982, 1010, 1072, 1106, 1112, 1135, 1176, 1180, 1185, 1196, 1207, 1246, 1271, 1296, 1355, 1357, 1394, 1401, 1430, 1436, 1453, 1474, 1486, 1529, 1768, 1847, 3036, 3047, 3069, 3088, 3092, 3117, 3121, 3126, 3166, 3227, 3630
Zero-point energy: 116.4 kcal/mol
Entropy at 298.15 K (vibrations below 60 cm^-1 counted as 60): 458.6 J/(mol K)
Rotational constants (GHz): 1.642, 0.622, 0.506

**O=C(O[C@@H]1NCCCCCO1)c1nc[nH]c1F, C10H14FN3O3**

Vibrational wavenumbers, cm⁻¹: 28, 33, 51, 72, 103, 157, 179, 208, 221, 236, 259, 292, 313, 337, 365, 433, 458, 482, 493, 512, 513, 594, 641, 660, 677, 709, 761, 785, 794, 822, 833, 847, 873, 891, 916, 944, 990, 1013, 1029, 1044, 1076, 1086, 1109, 1129, 1141, 1184, 1214, 1230, 1237, 1259, 1285, 1298, 1312, 1331, 1352, 1371, 1375, 1393, 1398, 1404, 1406, 1424, 1445, 1479, 1488, 1493, 1498, 1504, 1513, 1516, 1545, 1669, 1781, 3022, 3024, 3031, 3042, 3045, 3061, 3068, 3071, 3078, 3096, 3102, 3268, 3575, 3666
Zero-point energy: 158.2 kcal/mol
Entropy at 298.15 K (vibrations below 60 cm^-1 counted as 60): 514.5 J/(mol K)
Rotational constants (GHz): 1.091, 0.233, 0.210